Distorted molecules, computed positions (Å) and forces (meV/Å, ±9). Atoms in the order of the SMILES, hydrogens last

# N=C(Cc1ccc([N+](=O)[O-])cc1)OC[C@H]1CO1

Energy above the relaxed shape: 4300 meV

atom x y z Fx Fy Fz
N1 0.158 1.325 -0.590 -9 -39 3
C2 -0.882 0.645 -0.836 17 51 24
C3 -1.131 -0.828 -0.606 27 -36 -65
C4 0.042 -1.549 -0.011 658 -363 -1683
C5 1.020 -2.110 -0.834 -1795 1027 540
C6 2.122 -2.756 -0.294 1091 -589 -9814
C7 2.516 -2.993 0.831 -8854 5132 14360
N8 3.393 -3.514 1.668 3851 -2264 99
O9 3.469 -3.561 2.887 -773 458 -564
O10 4.210 -3.996 0.898 3147 -1863 -224
C11 1.285 -2.279 1.935 1120 -624 -2655
C12 0.190 -1.638 1.374 1499 -870 1518
O13 -1.985 1.194 -1.383 9 -24 10
C14 -1.934 2.594 -1.681 -27 1 -10
C15 -2.302 3.413 -0.480 1 -4 37
C16 -1.290 4.145 0.274 5 -7 -29
O17 -2.139 4.817 -0.668 8 9 4
H18 0.880 0.728 -0.199 -2 14 -9
H19 -2.005 -0.915 0.040 -7 -11 25
H20 -1.409 -1.266 -1.565 10 7 2
H21 0.915 -2.043 -1.909 96 -61 78
H22 2.884 -3.200 -0.915 -124 85 -1730
H23 1.412 -2.359 3.003 108 -68 13
H24 -0.561 -1.203 2.018 -68 39 70
H25 -0.946 2.871 -2.040 4 0 -6
H26 -2.672 2.738 -2.467 12 0 3
H27 -3.224 3.127 0.017 11 4 -13
H28 -1.477 4.400 1.308 2 -1 4
H29 -0.256 4.046 -0.028 -19 1 11

# O=N[C@H](Cc1ccccc1)c1ccccc1

Energy above the relaxed shape: 2691 meV

atom x y z Fx Fy Fz
O1 -3.899 -1.034 0.816 2381 -130 -909
N2 -2.852 -1.375 0.225 -3300 -1234 -132
C3 -1.725 -0.532 0.358 -26 2210 100
C4 -1.587 0.347 -0.969 -2302 -1232 175
C5 -0.517 1.353 -0.856 -6745 1781 2219
C6 -0.674 2.613 -0.286 -9110 -1254 1246
C7 0.224 3.512 -0.120 4419 3086 616
C8 1.523 3.165 -0.537 3362 1902 -679
C9 1.785 1.943 -1.120 -1175 1293 416
C10 0.629 1.128 -1.257 10703 -4729 -3775
C11 -0.518 -1.374 0.568 -2230 293 -1763
C12 -0.251 -2.438 -0.270 -585 -850 -1142
C13 0.869 -3.168 -0.015 944 -3613 -3701
C14 1.809 -2.877 0.942 -799 842 1125
C15 1.529 -1.824 1.784 -1777 1505 -718
C16 0.314 -1.035 1.529 3779 173 4039
H17 -1.976 0.131 1.208 664 28 -273
H18 -2.569 0.822 -1.117 213 160 285
H19 -1.561 -0.360 -1.837 754 614 677
H20 -1.832 2.893 0.027 2933 -704 -623
H21 0.106 4.484 0.350 -443 -254 -192
H22 2.411 3.954 -0.534 -2081 -1659 368
H23 2.786 1.706 -1.476 -513 -250 47
H24 0.888 0.126 -1.663 -452 575 15
H25 -0.904 -2.737 -1.123 463 446 988
H26 1.100 -4.089 -0.771 -586 2238 1987
H27 2.637 -3.504 1.107 924 -541 30
H28 2.195 -1.542 2.572 173 123 330
H29 0.057 -0.196 2.223 413 -821 -755

# CC/C(C)=C/c1ccc(C)cc1

Energy above the relaxed shape: 381 meV

atom x y z Fx Fy Fz
C1 -2.048 3.759 -0.492 -16 16 -17
C2 -1.564 2.674 -1.453 -14 5 -14
C3 -1.149 1.412 -0.749 29 -19 -11
C4 -2.231 0.714 0.026 29 -1 -2
C5 0.109 0.959 -0.865 -17 7 5
C6 0.690 -0.245 -0.248 98 -133 -45
C7 1.550 -1.054 -1.001 -22 44 -9
C8 2.112 -2.201 -0.461 -2 6 -12
C9 1.852 -2.578 0.857 27 -36 32
C10 2.487 -3.807 1.444 -14 18 -3
C11 1.017 -1.762 1.616 51 -40 -99
C12 0.446 -0.614 1.076 3722 -3716 -3730
H13 -2.932 3.437 0.057 5 -5 7
H14 -2.307 4.667 -1.034 3 -7 8
H15 -1.272 4.004 0.233 11 3 6
H16 -2.372 2.438 -2.153 8 6 4
H17 -0.728 3.051 -2.042 -3 -2 6
H18 -2.415 1.200 0.986 -5 3 8
H19 -3.166 0.751 -0.535 -4 2 10
H20 -1.983 -0.327 0.219 -4 -3 2
H21 0.780 1.512 -1.516 -9 -3 8
H22 1.765 -0.782 -2.026 9 -5 -5
H23 2.761 -2.817 -1.073 -1 5 7
H24 1.950 -4.140 2.331 5 3 4
H25 3.520 -3.612 1.734 1 1 6
H26 2.496 -4.624 0.725 2 -14 -11
H27 0.810 -2.025 2.645 -5 4 15
H28 -0.104 -0.063 1.623 -3882 3862 3832